## Geometry (calculated, gas phase, Å, at the energy minimum)

### O=C(O)C/C=C(/Oc1ccccc1)C1CC1, C13H14O3

30
C13H14O3
O -0.101 1.143 2.742
C 1.074 1.088 2.990
O 1.607 1.619 4.110
C 2.145 0.470 2.120
C 1.596 -0.389 1.028
C 1.163 0.071 -0.145
O 0.673 -0.829 -1.080
C -0.626 -1.259 -0.940
C -1.055 -2.183 -1.890
C -2.354 -2.667 -1.836
C -3.227 -2.233 -0.842
C -2.785 -1.309 0.096
C -1.483 -0.813 0.059
C 1.183 1.467 -0.611
C 1.525 1.757 -2.055
C 0.124 1.951 -1.572
H 0.874 2.016 4.597
H 2.813 -0.093 2.769
H 2.738 1.299 1.730
H 1.485 -1.448 1.221
H -0.362 -2.507 -2.653
H -2.683 -3.386 -2.572
H -4.238 -2.611 -0.799
H -3.453 -0.963 0.871
H -1.147 -0.101 0.800
H 1.524 2.189 0.116
H 1.716 0.902 -2.684
H 2.128 2.629 -2.252
H -0.618 1.235 -1.890
H -0.236 2.958 -1.428

Rotational constants (GHz): 0.786, 0.349, 0.282

### O=C(O)C/C=C(\c1ccc([N+](=O)[O-])cc1)C1CC1, C13H13NO4

31
C13H13NO4
O -0.654 -2.438 2.142
C 0.225 -1.818 2.679
O 1.081 -2.379 3.555
C 0.550 -0.362 2.449
C -0.598 0.408 1.878
C -0.735 0.765 0.596
C 0.265 0.397 -0.440
C 0.519 -0.945 -0.736
C 1.444 -1.293 -1.713
C 2.105 -0.280 -2.389
N 3.090 -0.639 -3.416
O 3.637 0.273 -4.020
O 3.306 -1.827 -3.604
C 1.870 1.061 -2.129
C 0.942 1.391 -1.153
C -1.913 1.516 0.084
C -3.228 1.527 0.801
C -3.080 0.737 -0.470
H 0.837 -3.311 3.615
H 1.414 -0.343 1.782
H 0.876 0.063 3.398
H -1.373 0.698 2.576
H -0.018 -1.715 -0.199
H 1.655 -2.322 -1.954
H 2.409 1.815 -2.681
H 0.751 2.433 -0.931
H -1.666 2.415 -0.468
H -3.316 0.970 1.721
H -3.803 2.439 0.767
H -3.560 1.102 -1.364
H -3.031 -0.338 -0.373

Rotational constants (GHz): 0.553, 0.253, 0.194

### O=C(O)C/C=C(\c1ccco1)C1CC1, C11H12O3

26
C11H12O3
O 2.344 -0.768 -3.077
C 1.207 -0.404 -3.222
O 0.711 -0.050 -4.427
C 0.158 -0.282 -2.151
C 0.702 -0.597 -0.793
C 0.109 -0.369 0.391
C -1.216 0.203 0.569
C -1.868 0.613 1.695
C -3.151 1.083 1.278
C -3.187 0.925 -0.067
O -2.023 0.390 -0.520
C 0.793 -0.697 1.675
C 2.288 -0.692 1.789
C 1.488 0.399 2.444
H 1.433 -0.162 -5.057
H -0.266 0.720 -2.208
H -0.662 -0.949 -2.427
H 1.682 -1.053 -0.785
H -1.470 0.588 2.693
H -3.935 1.486 1.893
H -3.929 1.133 -0.815
H 0.275 -1.427 2.284
H 2.863 -0.427 0.916
H 2.740 -1.440 2.422
H 1.403 0.402 3.520
H 1.513 1.374 1.980

Rotational constants (GHz): 0.856, 0.480, 0.316